Bond dissociation enthalpies, calculated (gas phase, 298.15 K, some bonds left out, ±1.8 kJ/mol):

NC(=O)CC#CC1CO1:

bond: radicals formed | bond dissociation enthalpy (kJ/mol)
C-C: [C]#CCC(N)=O + [CH]1CO1 | 540
C-C: [CH2]C(N)=O + [C]#CC1CO1 | 515
N-H: [NH]C(=O)CC#CC1CO1 + [H] | 482
C-H: NC(=O)CC#CC1[CH]O1 + [H] | 435
C-N: [NH2] + O=[C]CC#CC1CO1 | 429
C-H: NC(=O)CC#C[C]1CO1 + [H] | 409
C-H: NC(=O)[CH]C#CC1CO1 + [H] | 360
C-C: N[C]=O + [CH2]C#CC1CO1 | 320

OCSSCF:

O-H: [O]CSSCF + [H] | 455
C-F: [CH2]SSCO + [F] | 450
C-H: OCSS[CH]F + [H] | 409
C-O: [OH] + [CH2]SSCF | 385
C-H: O[CH]SSCF + [H] | 376
S-S: OC[S] + FC[S] | 281
C-S: [CH2]O + FCS[S] | 261
C-S: OCS[S] + [CH2]F | 260

CCC(O)OC:

O-H: CCC([O])OC + [H] | 443
C-H: [CH2]CC(O)OC + [H] | 424
C-H: C[CH]C(O)OC + [H] | 418
C-O: CC[CH]OC + [OH] | 417
C-H: [CH2]OC(O)CC + [H] | 407
C-H: CC[C](O)OC + [H] | 404
C-O: CC[CH]O + C[O] | 382
C-C: [CH3] + [CH2]C(O)OC | 381
C-C: [CH2]C + CO[CH]O | 372
C-O: CCC([O])O + [CH3] | 349

NCC=CC(F)C=O:

C-H: NCC=[C]C(F)C=O + [H] | 460
C-H: NC[C]=CC(F)C=O + [H] | 456
N-H: [NH]CC=CC(F)C=O + [H] | 422
C-C: [CH2]N + [CH]=CC(F)C=O | 398
C-C: [CH]=CCN + O=C[CH]F | 386
C-F: NCC=C[CH]C=O + [F] | 379
C-H: NCC=CC(F)[C]=O + [H] | 375
C-H: NCC=C[C](F)C=O + [H] | 321
C-H: N[CH]C=CC(F)C=O + [H] | 316
C-N: [NH2] + [CH2]C=CC(F)C=O | 298
C-C: NCC=C[CH]F + [CH]=O | 280

CSC=N:

C-H: [CH2]SC=N + [H] | 389
C-H: CS[C]=N + [H] | 387
N-H: CSC=[N] + [H] | 373
C-S: C[S] + [CH]=N | 312
C-S: [CH3] + N=C[S] | 310

CC(N)(O)[SiH3]:

C-H: [CH2]C(N)(O)[SiH3] + [H] | 418
N-H: CC([NH])(O)[SiH3] + [H] | 407
Si-H: CC(N)(O)[SiH2] + [H] | 386
C-O: C[C](N)[SiH3] + [OH] | 358
C-N: C[C](O)[SiH3] + [NH2] | 338
C-C: [CH3] + N[C](O)[SiH3] | 332
C-Si: C[C](N)O + [SiH3] | 311

C=CC(OC#N)C(C)=O:

C-H: [CH]=CC(OC#N)C(C)=O + [H] | 470
C-H: C=[C]C(OC#N)C(C)=O + [H] | 462
C-O: C=CC([O])C(C)=O + [C]#N | 444
C-H: [CH2]C(=O)C(C=C)OC#N + [H] | 403
C-C: [CH]=C + CC(=O)[CH]OC#N | 391
C-C: C=CC([C]=O)OC#N + [CH3] | 364
C-H: C=C[C](OC#N)C(C)=O + [H] | 340
C-C: C=C[CH]OC#N + C[C]=O | 281
C-O: C=C[CH]C(C)=O + N#C[O] | 188

Cc1nnoc1C=NO:

C-C: [CH3] + ON=Cc1[c]nno1 | 480
C-H: [CH2]c1nnoc1C=NO + [H] | 387
O-H: Cc1nnoc1C=N[O] + [H] | 358
N-O: Cc1nnoc1C=[N] + [OH] | 268